Bond lengths and angles (calculated, gas phase, atoms numbered as in the SMILES, hydrogens last):

**O=C(Cc1ccccc1)O/N=C\CCO**

bond,length (Å)
O1=C2,1.194
C2-C3,1.516
C3-C4,1.507
C4:C5,1.395
C5:C6,1.389
C6:C7,1.393
C7:C8,1.391
C8:C9,1.392
C2-O10,1.361
O10-N11,1.425
N11=C12,1.277
C12-C13,1.496
C13-C14,1.532
C14-O15,1.413
C9:C4,1.393

angle,value (degrees)
O1-C2-C3,126.1
O1-C2-O10,125.6
C3-C2-O10,108.3
C2-C3-C4,112.6
C3-C4-C5,120.0
C3-C4-C9,121.1
C5-C4-C9,118.9
C4-C5-C6,120.7
C5-C6-C7,120.1
C6-C7-C8,119.6
C7-C8-C9,120.1
C8-C9-C4,120.6
C2-O10-N11,113.4
O10-N11-C12,108.4

**O=C(Cc1ccco1)O/N=C/Br**

bond,length (Å)
O1=C2,1.190
C2-C3,1.516
C3-C4,1.483
C4:C5,1.355
C5:C6,1.433
C6:C7,1.354
C7:O8,1.361
C2-O9,1.372
O9-N10,1.416
N10=C11,1.268
C11-Br12,1.863
O8:C4,1.362

angle,value (degrees)
O1-C2-C3,125.6
O1-C2-O9,125.3
C3-C2-O9,109.0
C2-C3-C4,114.7
C3-C4-C5,133.6
C3-C4-O8,116.1
C5-C4-O8,110.3
C4-C5-C6,106.3
C5-C6-C7,106.0
C6-C7-O8,110.6
C7-O8-C4,106.9
C2-O9-N10,112.2
O9-N10-C11,107.4
N10-C11-Br12,118.4

**O=C(Cc1ccco1)O/N=C/C(F)(F)F**

bond,length (Å)
O1=C2,1.191
C2-C3,1.512
C3-C4,1.488
C4:C5,1.356
C5:C6,1.432
C6:C7,1.354
C7:O8,1.360
C2-O9,1.387
O9-N10,1.393
N10=C11,1.268
C11-C12,1.500
C12-F13,1.325
C12-F14,1.336
C12-F15,1.336
O8:C4,1.362

angle,value (degrees)
O1-C2-C3,125.5
O1-C2-O9,116.6
C3-C2-O9,117.9
C2-C3-C4,112.1
C3-C4-C5,133.6
C3-C4-O8,116.0
C5-C4-O8,110.3
C4-C5-C6,106.2
C5-C6-C7,106.0
C6-C7-O8,110.6
C7-O8-C4,106.8
C2-O9-N10,113.6
O9-N10-C11,109.7
N10-C11-C12,118.0

**O=C(Cc1ccco1)O/N=C\C(F)(F)F**

bond,length (Å)
O1=C2,1.188
C2-C3,1.513
C3-C4,1.483
C4:C5,1.355
C5:C6,1.433
C6:C7,1.353
C7:O8,1.361
C2-O9,1.380
O9-N10,1.396
N10=C11,1.272
C11-C12,1.513
C12-F13,1.337
C12-F14,1.329
C12-F15,1.331
O8:C4,1.362

angle,value (degrees)
O1-C2-C3,126.5
O1-C2-O9,124.9
C3-C2-O9,108.7
C2-C3-C4,114.1
C3-C4-C5,133.6
C3-C4-O8,116.1
C5-C4-O8,110.4
C4-C5-C6,106.2
C5-C6-C7,106.0
C6-C7-O8,110.6
C7-O8-C4,106.8
C2-O9-N10,112.5
O9-N10-C11,110.0
N10-C11-C12,126.4